Effects of one substituent, calculated (isolated molecules, 298.15 K, machine-learned potential, ±3 kJ/mol)

**Bond dissociation enthalpy**

substituent      molecule                        product                                  bond dissociation enthalpy (kJ/mol)
isopropyl        CC(C)N1CCN(c2ccccc2)CC1         CC(C)N1[CH]CN(c2ccccc2)CC1 + [H]         359.5
amino            NN1CCN(c2ccccc2)CC1             NN1[CH]CN(c2ccccc2)CC1 + [H]             366.6
vinyl            C=CN1CCN(c2ccccc2)CC1           C=CN1[CH]CN(c2ccccc2)CC1 + [H]           369.2
phenyl           c1ccc(N2CCN(c3ccccc3)CC2)cc1    [CH]1CN(c2ccccc2)CCN1c1ccccc1 + [H]      373.8
carboxy          O=C(O)N1CCN(c2ccccc2)CC1        O=C(O)N1[CH]CN(c2ccccc2)CC1 + [H]        387.2
aminomethyl      NCN1CCN(c2ccccc2)CC1            NCN1[CH]CN(c2ccccc2)CC1 + [H]            388.1
hydroxymethyl    OCN1CCN(c2ccccc2)CC1            OCN1[CH]CN(c2ccccc2)CC1 + [H]            388.6
H                c1ccc(N2CCNCC2)cc1              [CH]1CN(c2ccccc2)CCN1 + [H]              389.2
methyl           CN1CCN(c2ccccc2)CC1             CN1[CH]CN(c2ccccc2)CC1 + [H]             390.0
ethyl            CCN1CCN(c2ccccc2)CC1            CCN1[CH]CN(c2ccccc2)CC1 + [H]            390.0
dimethylamino    CN(C)N1CCN(c2ccccc2)CC1         CN(C)N1[CH]CN(c2ccccc2)CC1 + [H]         390.5
cyclopropyl      c1ccc(N2CCN(C3CC3)CC2)cc1       [CH]1CN(c2ccccc2)CCN1C1CC1 + [H]         391.8
methylthio       CSN1CCN(c2ccccc2)CC1            CSN1[CH]CN(c2ccccc2)CC1 + [H]            393.2
carbamoyl        NC(=O)N1CCN(c2ccccc2)CC1        NC(=O)N1[CH]CN(c2ccccc2)CC1 + [H]        393.6
nitro            O=[N+]([O-])N1CCN(c2ccccc2)CC1  O=[N+]([O-])N1[CH]CN(c2ccccc2)CC1 + [H]  394.4
acetyl           CC(=O)N1CCN(c2ccccc2)CC1        CC(=O)N1[CH]CN(c2ccccc2)CC1 + [H]        394.6
formyl           O=CN1CCN(c2ccccc2)CC1           O=CN1[CH]CN(c2ccccc2)CC1 + [H]           395.3
tert-butyl       CC(C)(C)N1CCN(c2ccccc2)CC1      CC(C)(C)N1[CH]CN(c2ccccc2)CC1 + [H]      395.7
methoxycarbonyl  COC(=O)N1CCN(c2ccccc2)CC1       COC(=O)N1[CH]CN(c2ccccc2)CC1 + [H]       396.4
mercapto         SN1CCN(c2ccccc2)CC1             SN1[CH]CN(c2ccccc2)CC1 + [H]             397.2
acetamido        CC(=O)NN1CCN(c2ccccc2)CC1       CC(=O)NN1[CH]CN(c2ccccc2)CC1 + [H]       398.3
hydroxy          ON1CCN(c2ccccc2)CC1             ON1[CH]CN(c2ccccc2)CC1 + [H]             398.3
methylsulfonyl   CS(=O)(=O)N1CCN(c2ccccc2)CC1    CS(=O)(=O)N1[CH]CN(c2ccccc2)CC1 + [H]    399.9
cyano            N#CN1CCN(c2ccccc2)CC1           N#CN1[CH]CN(c2ccccc2)CC1 + [H]           401.6
methoxy          CON1CCN(c2ccccc2)CC1            CON1[CH]CN(c2ccccc2)CC1 + [H]            403.0
trifluoromethyl  FC(F)(F)N1CCN(c2ccccc2)CC1      FC(F)(F)N1[CH]CN(c2ccccc2)CC1 + [H]      403.7
acetoxy          CC(=O)ON1CCN(c2ccccc2)CC1       CC(=O)ON1[CH]CN(c2ccccc2)CC1 + [H]       403.9
ethynyl          C#CN1CCN(c2ccccc2)CC1           C#CN1[CH]CN(c2ccccc2)CC1 + [H]           405.2
fluoro           FN1CCN(c2ccccc2)CC1             FN1[CH]CN(c2ccccc2)CC1 + [H]             408.0

substituent      molecule                         product                                   bond dissociation enthalpy (kJ/mol)
vinyl            C=CCOC(=O)c1cccc(CN)c1           C=C[CH]OC(=O)c1cccc(CN)c1 + [H]           347.1
phenyl           NCc1cccc(C(=O)OCc2ccccc2)c1      NCc1cccc(C(=O)O[CH]c2ccccc2)c1 + [H]      360.8
ethynyl          C#CCOC(=O)c1cccc(CN)c1           C#C[CH]OC(=O)c1cccc(CN)c1 + [H]           364.9
formyl           NCc1cccc(C(=O)OCC=O)c1           NCc1cccc(C(=O)O[CH]C=O)c1 + [H]           367.6
acetyl           CC(=O)COC(=O)c1cccc(CN)c1        CC(=O)[CH]OC(=O)c1cccc(CN)c1 + [H]        374.9
cyano            N#CCOC(=O)c1cccc(CN)c1           N#C[CH]OC(=O)c1cccc(CN)c1 + [H]           376.9
methoxycarbonyl  COC(=O)COC(=O)c1cccc(CN)c1       COC(=O)[CH]OC(=O)c1cccc(CN)c1 + [H]       385.5
carboxy          NCc1cccc(C(=O)OCC(=O)O)c1        NCc1cccc(C(=O)O[CH]C(=O)O)c1 + [H]        385.7
methylthio       CSCOC(=O)c1cccc(CN)c1            CS[CH]OC(=O)c1cccc(CN)c1 + [H]            394.4
dimethylamino    CN(C)COC(=O)c1cccc(CN)c1         CN(C)[CH]OC(=O)c1cccc(CN)c1 + [H]         401.4
cyclopropyl      NCc1cccc(C(=O)OCC2CC2)c1         NCc1cccc(C(=O)O[CH]C2CC2)c1 + [H]         402.0
mercapto         NCc1cccc(C(=O)OCS)c1             NCc1cccc(C(=O)O[CH]S)c1 + [H]             404.0
chloro           NCc1cccc(C(=O)OCCl)c1            NCc1cccc(C(=O)O[CH]Cl)c1 + [H]            405.0
methyl           CCOC(=O)c1cccc(CN)c1             C[CH]OC(=O)c1cccc(CN)c1 + [H]             408.2
methoxy          COCOC(=O)c1cccc(CN)c1            CO[CH]OC(=O)c1cccc(CN)c1 + [H]            408.7
hydroxy          NCc1cccc(C(=O)OCO)c1             NCc1cccc(C(=O)O[CH]O)c1 + [H]             409.4
ethyl            CCCOC(=O)c1cccc(CN)c1            CC[CH]OC(=O)c1cccc(CN)c1 + [H]            409.6
aminomethyl      NCCOC(=O)c1cccc(CN)c1            NC[CH]OC(=O)c1cccc(CN)c1 + [H]            409.7
amino            NCOC(=O)c1cccc(CN)c1             N[CH]OC(=O)c1cccc(CN)c1 + [H]             410.3
isopropyl        CC(C)COC(=O)c1cccc(CN)c1         CC(C)[CH]OC(=O)c1cccc(CN)c1 + [H]         410.4
tert-butyl       CC(C)(C)COC(=O)c1cccc(CN)c1      CC(C)(C)[CH]OC(=O)c1cccc(CN)c1 + [H]      412.2
methylsulfonyl   CS(=O)(=O)COC(=O)c1cccc(CN)c1    CS(=O)(=O)[CH]OC(=O)c1cccc(CN)c1 + [H]    413.7
bromo            NCc1cccc(C(=O)OCBr)c1            NCc1cccc(C(=O)O[CH]Br)c1 + [H]            413.7
H                COC(=O)c1cccc(CN)c1              [CH2]OC(=O)c1cccc(CN)c1 + [H]             414.6
acetamido        CC(=O)NCOC(=O)c1cccc(CN)c1       CC(=O)N[CH]OC(=O)c1cccc(CN)c1 + [H]       415.7
trifluoromethyl  NCc1cccc(C(=O)OCC(F)(F)F)c1      NCc1cccc(C(=O)O[CH]C(F)(F)F)c1 + [H]      416.2
hydroxymethyl    NCc1cccc(C(=O)OCCO)c1            NCc1cccc(C(=O)O[CH]CO)c1 + [H]            416.8
nitro            NCc1cccc(C(=O)OC[N+](=O)[O-])c1  NCc1cccc(C(=O)O[CH][N+](=O)[O-])c1 + [H]  417.0
acetoxy          CC(=O)OCOC(=O)c1cccc(CN)c1       CC(=O)O[CH]OC(=O)c1cccc(CN)c1 + [H]       420.8
fluoro           NCc1cccc(C(=O)OCF)c1             NCc1cccc(C(=O)O[CH]F)c1 + [H]             423.5

**Proton affinity**

substituent    molecule                         product                              proton affinity (kJ/mol)
nitro          CS(=O)(=O)N(C(=O)O)[N+](=O)[O-]  CS(=O)(=O)N(C(O)=[OH+])[N+](=O)[O-]  786.1
H              CS(=O)(=O)NC(=O)O                CS(=O)(=O)NC(O)=[OH+]                818.6
acetamido      CC(=O)NN(C(=O)O)S(C)(=O)=O       CC(=O)NN(C(O)=[OH+])S(C)(=O)=O       833.0
amino          CS(=O)(=O)N(N)C(=O)O             CS(=O)(=O)N(N)C(O)=[OH+]             835.4
aminomethyl    CS(=O)(=O)N(CN)C(=O)O            CS(=O)(=O)N(CN)C(O)=[OH+]            857.1
4-aminophenyl  CS(=O)(=O)N(C(=O)O)c1ccc(N)cc1   CS(=O)(=O)N(C(O)=[OH+])c1ccc(N)cc1   880.3